Effects of one substituent, computed (isolated molecules, 298.15 K, machine-learned potential, ±2 kJ/mol)

Bond dissociation enthalpy

substituent: molecule; product; bond dissociation enthalpy (kJ/mol)
formyl: NC(C(=O)OCC=O)C1CC1; [NH]C(C(=O)OCC=O)C1CC1 + [H]; 424
ethynyl: C#CCOC(=O)C(N)C1CC1; C#CCOC(=O)C([NH])C1CC1 + [H]; 423
methoxy: COCOC(=O)C(N)C1CC1; COCOC(=O)C([NH])C1CC1 + [H]; 427
mercapto: NC(C(=O)OCS)C1CC1; [NH]C(C(=O)OCS)C1CC1 + [H]; 425
chloro: NC(C(=O)OCCl)C1CC1; [NH]C(C(=O)OCCl)C1CC1 + [H]; 425

cyanomethyl: N#CCCSSCBr; N#CC[CH]SSCBr + [H]; 401
chloromethyl: ClCCSSCBr; ClC[CH]SSCBr + [H]; 393
methylthio: CSCSSCBr; CS[CH]SSCBr + [H]; 372
bromo: BrCSSCBr; Br[CH]SSCBr + [H]; 394
acetoxy: CC(=O)OCSSCBr; CC(=O)O[CH]SSCBr + [H]; 399

Loss of hydrogen chloride

substituent: molecule; product; reaction enthalpy (kJ/mol)
isopropenyl: C=C(C)C(Cl)CBr; C=C(C)C=CBr + Cl; 54
H: ClCCBr; C=CBr + Cl; 69
methylsulfonyl: CS(=O)(=O)C(Cl)CBr; CS(=O)(=O)C=CBr + Cl; 59
4-cyanophenyl: N#Cc1ccc(C(Cl)CBr)cc1; N#Cc1ccc(C=CBr)cc1 + Cl; 57
trifluoromethyl: FC(F)(F)C(Cl)CBr; FC(F)(F)C=CBr + Cl; 58